**Computed acidities (gas phase, 298.15 K, machine-learned potential, ±0.6 kcal/mol)**

Cn1nnc(CCO)n1:

{"ion_formed": "Cn1nnc(CC[O-])n1", "atom": "O", "deprotonation_enthalpy_kcal_per_mol": 373.4}

Cn1nnc(NN)n1:

{"ion_formed": "Cn1nnc([N-]N)n1", "atom": "N", "deprotonation_enthalpy_kcal_per_mol": 362.1}
{"ion_formed": "Cn1nnc(N[NH-])n1", "atom": "N", "deprotonation_enthalpy_kcal_per_mol": 383.5}

Cn1nnc(NS(=O)(=O)C2CSC3OCNC3C2)n1:

{"ion_formed": "Cn1nnc([N-]S(=O)(=O)C2CSC3OCNC3C2)n1", "atom": "N", "deprotonation_enthalpy_kcal_per_mol": 322.4}
{"ion_formed": "Cn1nnc(NS(=O)(=O)[C-]2CSC3OCNC3C2)n1", "atom": "C", "deprotonation_enthalpy_kcal_per_mol": 351.5}
{"ion_formed": "Cn1nnc(NS(=O)(=O)C2CSC3OC[N-]C3C2)n1", "atom": "N", "deprotonation_enthalpy_kcal_per_mol": 358.9}

Cn1nnc(O)c1Cl:

{"ion_formed": "Cn1nnc([O-])c1Cl", "atom": "O", "deprotonation_enthalpy_kcal_per_mol": 343.9}

Cn1nnc2c(OCCCO)c(F)ccc21:

{"ion_formed": "Cn1nnc2c(OCCC[O-])c(F)ccc21", "atom": "O", "deprotonation_enthalpy_kcal_per_mol": 376.3}

Cn1nnnc1C(=O)N(C(=O)O)c1cc(C#N)ccn1:

{"ion_formed": "Cn1nnnc1C(=O)N(C(=O)[O-])c1cc(C#N)ccn1", "atom": "O", "deprotonation_enthalpy_kcal_per_mol": 317.8}